Computed effects of one substituent (gas phase, 298.15 K, from a machine-learned potential, ±2 kJ/mol)

Bond dissociation enthalpy

substituent: molecule; product; bond dissociation enthalpy (kJ/mol)
- isopropenyl: C=C(C)C(N)C(=O)NCCO; C=C(C)[C](N)C(=O)NCCO + [H]; 339
- 4-aminophenyl: Nc1ccc(C(N)C(=O)NCCO)cc1; N[C](C(=O)NCCO)c1ccc(N)cc1 + [H]; 333
- ethynyl: C#CC(N)C(=O)NCCO; C#C[C](N)C(=O)NCCO + [H]; 298
- trifluoromethyl: NC(C(=O)NCCO)C(F)(F)F; N[C](C(=O)NCCO)C(F)(F)F + [H]; 343
- formyl: NC(C=O)C(=O)NCCO; N[C](C=O)C(=O)NCCO + [H]; 307
- 2-furyl: NC(C(=O)NCCO)c1ccco1; N[C](C(=O)NCCO)c1ccco1 + [H]; 312
- hydroxy: NC(O)C(=O)NCCO; N[C](O)C(=O)NCCO + [H]; 354
- methoxycarbonyl: COC(=O)C(N)C(=O)NCCO; COC(=O)[C](N)C(=O)NCCO + [H]; 306
- acetyl: CC(=O)C(N)C(=O)NCCO; CC(=O)[C](N)C(=O)NCCO + [H]; 330
- fluoro: NC(F)C(=O)NCCO; N[C](F)C(=O)NCCO + [H]; 368
- H: NCC(=O)NCCO; N[CH]C(=O)NCCO + [H]; 366
- methylsulfonyl: CS(=O)(=O)C(N)C(=O)NCCO; CS(=O)(=O)[C](N)C(=O)NCCO + [H]; 374

- methylsulfonyl: CS(=O)(=O)COC(=O)C(N)F; CS(=O)(=O)COC(=O)[C](N)F + [H]; 365
- benzyl: NC(F)C(=O)OCCc1ccccc1; N[C](F)C(=O)OCCc1ccccc1 + [H]; 371
- isopropyl: CC(C)COC(=O)C(N)F; CC(C)COC(=O)[C](N)F + [H]; 370
- trifluoromethyl: NC(F)C(=O)OCC(F)(F)F; N[C](F)C(=O)OCC(F)(F)F + [H]; 366
- hydroxy: NC(F)C(=O)OCO; N[C](F)C(=O)OCO + [H]; 366
- carbamoyl: NC(=O)COC(=O)C(N)F; N[C](F)C(=O)OCC(N)=O + [H]; 365
- aminomethyl: NCCOC(=O)C(N)F; NCCOC(=O)[C](N)F + [H]; 371
- chloro: NC(F)C(=O)OCCl; N[C](F)C(=O)OCCl + [H]; 363
- ethyl: CCCOC(=O)C(N)F; CCCOC(=O)[C](N)F + [H]; 371
- vinyl: C=CCOC(=O)C(N)F; C=CCOC(=O)[C](N)F + [H]; 370
- methyl: CCOC(=O)C(N)F; CCOC(=O)[C](N)F + [H]; 371
- methylthio: CSCOC(=O)C(N)F; CSCOC(=O)[C](N)F + [H]; 371

Proton affinity

substituent: molecule; product; proton affinity (kJ/mol)
- 4-cyanophenyl: N#Cc1ccc(CC(C(=O)O)C(F)F)cc1; N#Cc1ccc(CC(C(O)=[OH+])C(F)F)cc1; 779
- 4-chlorophenyl: O=C(O)C(Cc1ccc(Cl)cc1)C(F)F; OC(=[OH+])C(Cc1ccc(Cl)cc1)C(F)F; 799
- phenoxy: O=C(O)C(COc1ccccc1)C(F)F; OC(=[OH+])C(COc1ccccc1)C(F)F; 827
- trimethylsilyl: C[Si](C)(C)CC(C(=O)O)C(F)F; C[Si](C)(C)CC(C(O)=[OH+])C(F)F; 814
- H: CC(C(=O)O)C(F)F; CC(C(O)=[OH+])C(F)F; 794
- 4-nitrophenyl: O=C(O)C(Cc1ccc([N+](=O)[O-])cc1)C(F)F; O=[N+]([O-])c1ccc(CC(C(O)=[OH+])C(F)F)cc1; 781